Calculated positions (Å), relaxed molecules. Atoms in no particular order

26
C10H10F3NO2
H -2.075 -1.276 0.506
C 0.878 -1.468 1.412
C 0.137 0.473 -1.351
H -3.808 2.463 -1.660
F 3.607 0.926 2.053
C -0.680 1.526 -1.745
H -3.531 0.592 -0.175
H -0.063 -3.336 0.638
O 0.573 -2.316 2.219
C -2.500 0.562 -0.506
C 3.020 -0.135 1.495
O -0.058 -2.919 -0.235
N -2.821 2.660 -1.675
F 3.672 -1.224 1.912
H -0.287 2.304 -2.387
C -2.010 1.581 -1.328
F 3.212 -0.044 0.171
H 1.164 0.441 -1.691
C -1.678 -0.483 -0.114
C -0.349 -0.540 -0.532
C 1.557 -0.185 1.857
C 0.543 -1.665 -0.063
H -2.552 3.131 -2.523
H 1.077 0.680 1.405
H 1.485 -0.128 2.940
H 1.484 -1.618 -0.623

Bonds of each atom but hydrogen, with their lengths:
C2: O9 1.210, C21 1.518, C22 1.525
C3: C6 1.390, H18 1.082, C20 1.390
F5: C11 1.335
C6: C3 1.390, H15 1.083, C16 1.395
O9: C2 1.210
C10: H7 1.083, C16 1.398, C19 1.386
C11: F5 1.335, F14 1.336, F17 1.341, C21 1.508
O12: H8 0.967, C22 1.401
N13: H4 1.007, C16 1.394, H23 1.007
F14: C11 1.336
C16: C6 1.395, C10 1.398, N13 1.394
F17: C11 1.341
C19: H1 1.082, C10 1.386, C20 1.394
C20: C3 1.390, C19 1.394, C22 1.510
C21: C2 1.518, C11 1.508, H24 1.088, H25 1.087
C22: C2 1.525, O12 1.401, C20 1.510, H26 1.096

Double bond: C2=O9
Aromatic bonds: C3:C6, C3:C20, C6:C16, C10:C16, C10:C19, C19:C20

C22 [C@H]: H26, O12, C2 anticlockwise seen from C20

SMILES: Nc1ccc([C@H](O)C(=O)CC(F)(F)F)cc1

Atoms in the order of the SMILES: N13, C16, C6, C3, C20, C22, O12, C2, O9, C21, C11, F5, F14, F17, C19, C10

32
C13H16O3
O -0.124 -1.157 1.733
C 1.742 -0.134 -3.541
C 1.442 -0.437 0.067
H 1.438 -3.075 0.938
C 0.648 -2.823 0.230
H -2.752 1.605 3.175
C 0.273 -1.368 0.359
H -2.005 -0.860 3.593
O -1.298 0.661 1.112
C 1.219 0.046 -2.260
H -0.425 -0.247 4.028
C -1.929 1.273 3.793
C -0.924 -0.103 1.966
H 1.169 0.599 0.274
H 1.010 -3.013 -0.778
C -0.519 1.426 -3.175
H 2.628 -0.742 -3.657
H -0.688 1.709 5.440
H -0.482 1.723 -5.301
H -2.001 2.951 5.059
H -0.571 -1.121 -0.284
H -0.352 0.967 -1.090
C 1.132 0.468 -4.628
O 1.906 -0.587 -1.261
C -1.306 -0.036 3.424
C 0.082 0.825 -2.069
H 1.546 0.325 -5.616
H -0.212 -3.460 0.422
H -1.403 2.029 -3.024
C -0.006 1.254 -4.453
C -1.518 2.016 4.818
H 2.280 -0.712 0.706

Bonds of each atom but hydrogen, with their lengths:
O1: C7 1.446, C13 1.344
C2: C10 1.395, H17 1.081, C23 1.384
C3: C7 1.523, H14 1.091, O24 1.415, H32 1.089
C5: H4 1.090, C7 1.508, H15 1.088, H28 1.087
C7: O1 1.446, C3 1.523, C5 1.508, H21 1.089
O9: C13 1.205
C10: C2 1.395, O24 1.368, C26 1.391
C12: H6 1.081, C25 1.496, C31 1.331
C13: O1 1.344, O9 1.205, C25 1.509
C16: C26 1.395, H29 1.081, C30 1.388
C23: C2 1.384, H27 1.081, C30 1.394
O24: C3 1.415, C10 1.368
C25: H8 1.094, H11 1.089, C12 1.496, C13 1.509
C26: C10 1.391, C16 1.395, H22 1.080
C30: C16 1.388, H19 1.080, C23 1.394
C31: C12 1.331, H18 1.082, H20 1.080

Double bonds: O9=C13, C12=C31
Aromatic bonds: C2:C10, C2:C23, C10:C26, C16:C26, C16:C30, C23:C30

C7 [C@H]: H21, C5, C3 anticlockwise seen from O1

SMILES: C=CCC(=O)O[C@H](C)COc1ccccc1

Atoms in the order of the SMILES: C31, C12, C25, C13, O9, O1, C7, C5, C3, O24, C10, C26, C16, C30, C23, C2